**Electron affinities of radicals, calculated (gas phase, 298.15 K, machine-learned potential, ±0.5 kcal/mol)**

radical,anion,electron affinity (kcal/mol)
N#C[C](COc1ccccc1)c1ccc(N)cc1,N#C[C-](COc1ccccc1)c1ccc(N)cc1,46.6
N#CC(COc1ccccc1)c1ccc([NH])cc1,N#CC(COc1ccccc1)c1ccc([NH-])cc1,49.3
N#C[C](CS)B(O)O,N#C[C-](CS)B(O)O,58.3
N#CC(C[S])B(O)O,N#CC(C[S-])B(O)O,72.2
N#CC(CS)B([O])O,N#CC(CS)B([O-])O,89.8